Effects of one substituent, computed (gas phase, 298.15 K, ±2 kJ/mol)

Bond dissociation enthalpy:

| substituent | molecule | product | bond dissociation enthalpy (kJ/mol) |
| --- | --- | --- | --- |
| cyclopropyl | [N-]=[N+]=NCC(=O)CC1CC1 | [N-]=[N+]=N[CH]C(=O)CC1CC1 + [H] | 336 |
| phenyl | [N-]=[N+]=NCC(=O)Cc1ccccc1 | [N-]=[N+]=N[CH]C(=O)Cc1ccccc1 + [H] | 337 |
| ethyl | CCCC(=O)CN=[N+]=[N-] | CCCC(=O)[CH]N=[N+]=[N-] + [H] | 337 |
| benzyl | [N-]=[N+]=NCC(=O)CCc1ccccc1 | [N-]=[N+]=N[CH]C(=O)CCc1ccccc1 + [H] | 339 |
| H | CC(=O)CN=[N+]=[N-] | CC(=O)[CH]N=[N+]=[N-] + [H] | 336 |
| fluoro | [N-]=[N+]=NCC(=O)CF | [N-]=[N+]=N[CH]C(=O)CF + [H] | 332 |
| formyl | [N-]=[N+]=NCC(=O)CC=O | [N-]=[N+]=N[CH]C(=O)CC=O + [H] | 339 |
| mercapto | [N-]=[N+]=NCC(=O)CS | [N-]=[N+]=N[CH]C(=O)CS + [H] | 335 |

| substituent | molecule | product | bond dissociation enthalpy (kJ/mol) |
| --- | --- | --- | --- |
| methylsulfonyl | CS(=O)(=O)c1ncccc1O | CS(=O)(=O)c1ncc[c]c1O + [H] | 480 |
| methylthio | CSc1ncccc1O | CSc1ncc[c]c1O + [H] | 478 |
| fluoro | Oc1cccnc1F | Oc1[c]ccnc1F + [H] | 482 |
| carbamoyl | NC(=O)c1ncccc1O | NC(=O)c1ncc[c]c1O + [H] | 480 |
| acetamido | CC(=O)Nc1ncccc1O | CC(=O)Nc1ncc[c]c1O + [H] | 480 |
| formyl | O=Cc1ncccc1O | O=Cc1ncc[c]c1O + [H] | 480 |
| methyl | Cc1ncccc1O | Cc1ncc[c]c1O + [H] | 472 |
| trifluoromethyl | Oc1cccnc1C(F)(F)F | Oc1[c]ccnc1C(F)(F)F + [H] | 481 |
| ethyl | CCc1ncccc1O | CCc1ncc[c]c1O + [H] | 471 |
| bromo | Oc1cccnc1Br | Oc1[c]ccnc1Br + [H] | 479 |
| cyclopropyl | Oc1cccnc1C1CC1 | Oc1[c]ccnc1C1CC1 + [H] | 470 |
| H | 3-hydroxypyridine (Oc1cccnc1) | Oc1[c]ccnc1 + [H] | 473 |
| hydroxy | Oc1cccnc1O | Oc1[c]ccnc1O + [H] | 480 |
| mercapto | Oc1cccnc1S | Oc1[c]ccnc1S + [H] | 475 |
| chloro | Oc1cccnc1Cl | Oc1[c]ccnc1Cl + [H] | 480 |
| cyano | N#Cc1ncccc1O | N#Cc1ncc[c]c1O + [H] | 481 |
| vinyl | C=Cc1ncccc1O | C=Cc1ncc[c]c1O + [H] | 471 |
| amino | Nc1ncccc1O | Nc1ncc[c]c1O + [H] | 472 |
| methoxy | COc1ncccc1O | COc1ncc[c]c1O + [H] | 480 |
| benzyl | Oc1cccnc1Cc1ccccc1 | Oc1[c]ccnc1Cc1ccccc1 + [H] | 478 |

Deprotonation enthalpy:

| substituent | molecule | product | deprotonation enthalpy (kJ/mol) |
| --- | --- | --- | --- |
| mercapto | O=C(NCC1CC1)c1cccc(S)c1 | O=C([N-]CC1CC1)c1cccc(S)c1 | 1460 |
| carboxy | O=C(O)c1cccc(C(=O)NCC2CC2)c1 | O=C(O)c1cccc(C(=O)[N-]CC2CC2)c1 | 1451 |
| carbamoyl | NC(=O)c1cccc(C(=O)NCC2CC2)c1 | NC(=O)c1cccc(C(=O)[N-]CC2CC2)c1 | 1449 |
| vinyl | C=Cc1cccc(C(=O)NCC2CC2)c1 | C=Cc1cccc(C(=O)[N-]CC2CC2)c1 | 1463 |
| acetoxy | CC(=O)Oc1cccc(C(=O)NCC2CC2)c1 | CC(=O)Oc1cccc(C(=O)[N-]CC2CC2)c1 | 1461 |
| cyano | N#Cc1cccc(C(=O)NCC2CC2)c1 | N#Cc1cccc(C(=O)[N-]CC2CC2)c1 | 1432 |
| ethyl | CCc1cccc(C(=O)NCC2CC2)c1 | CCc1cccc(C(=O)[N-]CC2CC2)c1 | 1475 |
| methylsulfonyl | CS(=O)(=O)c1cccc(C(=O)NCC2CC2)c1 | CS(=O)(=O)c1cccc(C(=O)[N-]CC2CC2)c1 | 1435 |
| ethynyl | C#Cc1cccc(C(=O)NCC2CC2)c1 | C#Cc1cccc(C(=O)[N-]CC2CC2)c1 | 1457 |
| methoxycarbonyl | COC(=O)c1cccc(C(=O)NCC2CC2)c1 | COC(=O)c1cccc(C(=O)[N-]CC2CC2)c1 | 1455 |
| trifluoromethyl | O=C(NCC1CC1)c1cccc(C(F)(F)F)c1 | O=C([N-]CC1CC1)c1cccc(C(F)(F)F)c1 | 1442 |
| chloro | O=C(NCC1CC1)c1cccc(Cl)c1 | O=C([N-]CC1CC1)c1cccc(Cl)c1 | 1451 |
| acetamido | CC(=O)Nc1cccc(C(=O)NCC2CC2)c1 | CC(=O)Nc1cccc(C(=O)[N-]CC2CC2)c1 | 1457 |
| cyclopropyl | O=C(NCC1CC1)c1cccc(C2CC2)c1 | O=C([N-]CC1CC1)c1cccc(C2CC2)c1 | 1474 |
| nitro | O=C(NCC1CC1)c1cccc([N+](=O)[O-])c1 | O=C([N-]CC1CC1)c1cccc([N+](=O)[O-])c1 | 1432 |
| dimethylamino | CN(C)c1cccc(C(=O)NCC2CC2)c1 | CN(C)c1cccc(C(=O)[N-]CC2CC2)c1 | 1483 |
| tert-butyl | CC(C)(C)c1cccc(C(=O)NCC2CC2)c1 | CC(C)(C)c1cccc(C(=O)[N-]CC2CC2)c1 | 1469 |
| aminomethyl | NCc1cccc(C(=O)NCC2CC2)c1 | NCc1cccc(C(=O)[N-]CC2CC2)c1 | 1463 |
| bromo | O=C(NCC1CC1)c1cccc(Br)c1 | O=C([N-]CC1CC1)c1cccc(Br)c1 | 1449 |
| hydroxy | O=C(NCC1CC1)c1cccc(O)c1 | O=C([N-]CC1CC1)c1cccc(O)c1 | 1469 |